# Reaction energies (calculated, gas phase, 298.15 K, machine-learned potential, ±3 kJ/mol)

reaction: type, heat of reaction (kJ/mol)
- C=C(Br)COC=Cc1ccco1 + [H][H] → C=C(Br)COCCc1ccco1: hydrogenation of the C=C bond, -95.1
- C=C(Br)COC=Cc1ccco1 + BrBr → BrCC(Br)(Br)COC=Cc1ccco1: addition of bromine to the C=C bond, -105.6
- C=C(Br)COC=Cc1ccco1 + O → CC(O)(Br)COC=Cc1ccco1: addition of water to the C=C bond, -73.2
- C=C(Br)COC=Cc1ccco1 + C=CC=C → BrC1(COC=Cc2ccco2)CC=CCC1: Diels-Alder reaction with 1,3-butadiene, -182.2
- C=C(Br)COC=Cc1ccco1 + Br → C=C(Br)COCC(Br)c1ccco1: addition of hydrogen bromide to the C=C bond, -37.8
- C=C(Br)COC=Cc1ccco1 + Cl → CC(Cl)(Br)COC=Cc1ccco1: addition of hydrogen chloride to the C=C bond, -60.2
- C=C(Br)COC=Cc1ccco1 + ClCl → C=C(Br)COC=Cc1ccc(Cl)o1 + Cl: chlorination of the aromatic ring, -108.8
- C=C(Br)COC=Cc1ccco1 + [H][H] → CC(Br)COC=Cc1ccco1: hydrogenation of the C=C bond, -134.8